Calculated isomers (isolated molecules, 298.15 K)

**C10H10F3NO2 (±3 kJ/mol)**

| isomer | relative enthalpy (kJ/mol) |
| --- | --- |
| Nc1ccc(C[C@@H](C(=O)O)C(F)(F)F)cc1 | 0.0 |
| Oc1ccc2c(n1)CCC[C@@H]2OC(F)(F)F | 16.6 |
| O=C(CCO)Nc1cccc(C(F)(F)F)c1 | 37.5 |
| O=C(COC(F)(F)F)NCc1ccccc1 | 49.0 |
| CC(=O)O[C@@H](Cc1ccncc1)C(F)(F)F | 51.9 |
| N[C@@H](C(=O)OCc1ccccc1)C(F)(F)F | 64.5 |
| COCNC(=O)c1cccc(C(F)(F)F)c1 | 80.0 |
| COc1ccc(/C(CC(F)(F)F)=N/O)cc1 | 252.7 |

**C15H15NO (±3 kJ/mol)**

| isomer | relative enthalpy (kJ/mol) |
| --- | --- |
| Nc1cccc(C(=O)CCc2ccccc2)c1 | 0.0 |
| CC(=O)c1ccccc1[C@@H](C)c1ccccn1 | 21.6 |
| O=CCNc1cccc(Cc2ccccc2)c1 | 55.8 |
| Nc1ccc(/C=C/c2cccc(CO)c2)cc1 | 56.0 |
| O=C[C@@H](Cc1ccccc1)Cc1ccncc1 | 57.7 |
| OCCc1ccccc1/C=N/c1ccccc1 | 63.6 |

**C12H20N4O (±1.1 kJ/mol)**

| isomer | relative enthalpy (kJ/mol) |
| --- | --- |
| O[C@@H](c1ncc[nH]1)N1CNC[C@@H]2CCCC[C@@H]21 | 0.0 |
| O[C@@H](c1ncc[nH]1)N1CNC[C@@H]2CCCC[C@H]21 | 2.5 |
| O[C@@H](c1ncc[nH]1)N1CNC[C@H]2CCCC[C@@H]21 | 3.1 |
| O[C@@H](c1ncc[nH]1)N1CNC[C@H]2CCCC[C@H]21 | 8.7 |

**C16H27N3OS (±1.3 kJ/mol)**

| isomer | relative enthalpy (kJ/mol) |
| --- | --- |
| CC(C)[C@@H]1CCC[C@@H]1NC(=O)[C@@H]1CCNC[C@H](C#N)CS1 | 0.0 |
| CC(C)[C@@H]1CCC[C@@H]1NC(=O)[C@H]1CCNC[C@@H](C#N)CS1 | 13.0 |
| CC(C)[C@@H]1CCC[C@@H]1NC(=O)[C@H]1CCNC[C@H](C#N)CS1 | 22.0 |
| CC(C)[C@@H]1CCC[C@@H]1NC(=O)[C@@H]1CCNC[C@@H](C#N)CS1 | 25.6 |

**C8H15FN2O (±2 kJ/mol)**

| isomer | relative enthalpy (kJ/mol) |
| --- | --- |
| N[C@@H]1C[C@@H](F)CCN[C@H]1CC=O | 0.0 |
| O/C=C\N[C@@H](F)[C@@H]1CCCNC1 | 8.3 |
| O/N=C/[C@@H]1CCC[C@@H](F)CCN1 | 134.9 |

**C15H20O2S (±1.2 kJ/mol)**

| isomer | relative enthalpy (kJ/mol) |
| --- | --- |
| C=C[C@@H](Cc1ccccc1)C[C@H](C=C)S(C)(=O)=O | 0.0 |
| C=C[C@@H](Cc1ccccc1)C[C@@H](C=C)S(C)(=O)=O | 0.9 |